**Geometry and vibrations (calculated, isolated molecules, Å, at the energy minimum)**

O=C(O)N1CC[C@H](C2CC2)CC1=O, C9H13NO3

26
C9H13NO3
C 0.230 0.521 -0.413
C 1.211 1.981 -2.320
H 2.067 1.707 -0.304
C -0.207 0.721 1.029
O -2.209 -2.651 2.707
H 0.572 1.429 -2.993
C 1.141 1.630 -0.862
H -0.859 -2.025 -0.970
H 1.729 -0.891 0.182
N -0.838 -1.677 1.090
H 2.166 2.268 -2.732
H 1.263 -1.030 -1.509
C 0.549 2.921 -1.348
H 1.058 3.842 -1.107
O -1.586 -0.236 2.690
C -0.940 -0.435 1.662
H -0.845 1.594 1.155
H -2.124 -1.698 2.973
O -1.459 -3.870 1.006
C 0.880 -0.848 -0.505
H 0.361 -2.900 -0.072
H 0.675 0.890 1.655
C -1.529 -2.828 1.596
H -0.657 0.527 -1.058
H -0.529 2.992 -1.379
C -0.119 -1.933 -0.173

Harmonic vibrations (cm^-1): 47, 64, 101, 120, 144, 167, 247, 266, 294, 350, 424, 433, 483, 492, 518, 616, 620, 656, 758, 780, 792, 832, 836, 893, 917, 925, 934, 958, 991, 1031, 1037, 1053, 1079, 1112, 1137, 1159, 1179, 1188, 1202, 1207, 1226, 1245, 1279, 1285, 1308, 1328, 1358, 1374, 1396, 1445, 1452, 1470, 1475, 1496, 1520, 1526, 1538, 1693, 1848, 3003, 3032, 3039, 3056, 3096, 3114, 3141, 3142, 3142, 3147, 3192, 3229, 3241
Zero-point energy: 573.5 kJ/mol
Entropy at 298.15 K (vibrations below 60 cm^-1 counted as 60): 448.0 J/(mol K)
Rotational constants (GHz): 1.947, 0.433, 0.368

NC(=O)[C@@H]1CC[C@H](C(=O)O)CC1, C8H13NO3

25
C8H13NO3
H 2.332 1.064 0.841
H -0.073 1.638 0.433
C -2.231 0.191 1.104
H -3.982 -0.392 1.973
C 1.597 0.280 0.669
O 0.891 0.926 -2.786
H 1.866 -0.564 1.310
H 2.657 -0.619 -0.965
H 0.620 -1.547 -2.106
H -2.713 -1.566 2.088
O 2.303 2.000 -1.427
C 1.663 -0.199 -0.785
H 0.865 -2.153 -0.471
H -0.614 -1.177 1.445
C 0.605 -1.266 -1.054
H -1.092 0.039 -1.304
H 2.185 2.652 -2.129
N -3.039 -0.673 1.776
C 0.200 0.768 1.033
C -0.792 -0.793 -0.665
C -0.839 -0.324 0.794
H -1.513 -1.597 -0.823
C 1.543 0.939 -1.775
H 0.176 1.087 2.076
O -2.614 1.290 0.749

Harmonic vibrations (cm^-1): 21, 40, 62, 72, 152, 174, 187, 288, 303, 337, 380, 410, 479, 507, 545, 570, 580, 631, 662, 733, 753, 803, 811, 856, 910, 935, 940, 955, 1042, 1060, 1083, 1094, 1108, 1130, 1149, 1198, 1213, 1229, 1279, 1307, 1320, 1327, 1342, 1368, 1372, 1376, 1398, 1418, 1435, 1483, 1496, 1500, 1510, 1625, 1764, 1810, 3006, 3028, 3033, 3042, 3045, 3046, 3091, 3097, 3106, 3113, 3611, 3755, 3771
Zero-point energy: 557.9 kJ/mol
Entropy at 298.15 K (vibrations below 60 cm^-1 counted as 60): 456.1 J/(mol K)
Rotational constants (GHz): 1.769, 0.552, 0.545

COC[C@@H]1C=C[C@@H](C2CC2)C=C1, C11H16O

28
C11H16O
H 0.334 2.259 -4.201
H 1.967 0.354 -4.434
C 0.471 -1.493 0.145
H 2.859 0.949 -2.963
C 0.680 0.698 -2.650
H -1.452 -1.788 4.698
C 0.939 2.002 -3.345
C 0.808 0.627 -1.141
H -1.604 -1.707 0.551
C -0.789 -1.019 0.805
C -1.172 0.364 0.371
H -2.806 -0.636 4.703
H 1.234 2.839 -2.729
H -0.284 -2.088 2.615
C 1.187 -0.757 -0.705
C 1.916 0.864 -3.485
H 0.099 -0.355 2.656
H -2.079 0.767 0.801
H -0.791 2.093 -0.744
C -0.641 -1.093 2.320
H 2.087 -1.171 -1.144
O -1.894 -0.835 2.912
H 0.804 -2.495 0.392
C -0.452 1.098 -0.478
H -0.104 0.075 -3.061
H -1.132 -0.040 4.665
C -1.809 -0.825 4.317
H 1.623 1.312 -0.871

Harmonic vibrations (cm^-1): 27, 68, 84, 103, 119, 162, 199, 236, 266, 318, 375, 397, 428, 484, 541, 581, 631, 727, 756, 783, 832, 846, 882, 901, 937, 946, 980, 995, 1001, 1016, 1030, 1048, 1067, 1075, 1113, 1129, 1140, 1167, 1172, 1184, 1188, 1202, 1219, 1222, 1231, 1256, 1286, 1309, 1350, 1378, 1406, 1408, 1422, 1448, 1473, 1480, 1500, 1511, 1515, 1526, 1684, 1732, 2969, 2974, 2994, 2999, 3017, 3049, 3139, 3140, 3143, 3144, 3154, 3159, 3166, 3185, 3226, 3239
Zero-point energy: 647.1 kJ/mol
Entropy at 298.15 K (vibrations below 60 cm^-1 counted as 60): 454.9 J/(mol K)
Rotational constants (GHz): 3.110, 0.390, 0.362

C=C[C@H](N/C=C\c1ccc(C#N)cc1)C(C)(C)C, C16H20N2

38
C16H20N2
H 2.567 -1.140 5.192
H 2.118 0.988 4.030
C -1.133 0.088 -2.397
C -0.037 1.665 0.807
H 0.459 -1.406 -2.498
N 1.583 -4.487 5.270
C -0.110 -0.980 2.413
H -0.910 -0.936 1.688
C 1.566 0.099 3.756
H -2.704 -0.126 -0.910
H 1.744 0.418 -1.924
H 0.010 -0.200 0.051
C 1.093 1.283 -1.995
C -2.597 0.128 -1.963
C 0.388 1.464 2.072
H -1.355 1.536 -3.999
C -0.598 -1.336 -2.240
C -0.329 1.094 -1.544
H -3.182 -0.579 -2.552
C 1.822 -1.091 4.411
H -0.429 -3.064 2.815
H 2.627 2.548 -2.697
C 0.610 0.182 2.731
H -1.143 -2.006 -2.905
H 0.966 3.328 -2.482
H -0.839 2.058 -1.623
H -0.148 2.683 0.457
H -0.736 -1.714 -1.225
N -0.378 0.714 -0.131
C 0.138 -2.179 3.065
C 1.113 -2.244 4.060
H -3.017 1.124 -2.116
H -0.023 0.409 -4.245
H 0.628 2.349 2.643
C 1.373 -3.483 4.730
C 1.590 2.446 -2.412
H -1.689 -0.133 -4.470
C -1.039 0.500 -3.865

Harmonic vibrations (cm^-1): 18, 26, 46, 53, 80, 97, 104, 129, 176, 214, 219, 233, 254, 264, 276, 304, 315, 344, 357, 388, 401, 412, 416, 442, 454, 519, 547, 552, 566, 630, 653, 678, 682, 726, 748, 777, 812, 835, 859, 874, 913, 942, 949, 954, 960, 962, 980, 996, 997, 1017, 1036, 1039, 1042, 1116, 1135, 1151, 1158, 1198, 1223, 1225, 1235, 1264, 1286, 1300, 1314, 1321, 1338, 1342, 1345, 1401, 1404, 1430, 1434, 1441, 1463, 1486, 1489, 1492, 1498, 1509, 1519, 1526, 1549, 1594, 1652, 1686, 1690, 2276, 3028, 3029, 3031, 3034, 3100, 3100, 3105, 3109, 3119, 3124, 3138, 3149, 3173, 3185, 3190, 3194, 3206, 3208, 3234, 3560
Zero-point energy: 848.0 kJ/mol
Entropy at 298.15 K (vibrations below 60 cm^-1 counted as 60): 579.7 J/(mol K)
Rotational constants (GHz): 0.794, 0.181, 0.164

F/C=C/C1CC1, C5H7F

13
C5H7F
H -2.152 0.363 0.842
C -1.288 0.442 0.201
H -0.273 -1.604 -1.501
H -0.404 2.092 1.410
C 1.041 -0.679 -0.079
C -0.246 1.470 0.542
C 0.036 0.006 0.762
H 2.088 -0.579 0.182
H -1.482 0.265 -0.845
H 0.264 1.946 -0.282
C 0.724 -1.410 -1.138
H 0.023 -0.309 1.797
F 1.669 -2.002 -1.890

Harmonic vibrations (cm^-1): 107, 187, 204, 397, 423, 566, 785, 824, 828, 857, 925, 942, 1034, 1054, 1083, 1108, 1138, 1172, 1204, 1234, 1290, 1338, 1414, 1472, 1516, 1727, 3148, 3154, 3158, 3176, 3225, 3237, 3249
Zero-point energy: 282.2 kJ/mol
Entropy at 298.15 K (vibrations below 60 cm^-1 counted as 60): 324.5 J/(mol K)
Rotational constants (GHz): 11.203, 1.788, 1.696

CP(C)c1cn[nH]c1CS[C@H]1CC[C@H]2Nc3ncncc3[C@H]2C1, C16H22N5PS

45
C16H22N5PS
C -1.230 -1.571 -2.523
N 0.746 3.557 -2.318
H 0.782 -0.506 0.071
C 0.608 2.363 2.066
H 2.712 4.262 1.422
P 2.108 1.895 1.111
C 2.422 0.324 -1.916
C -0.183 -0.672 -1.874
H -3.148 -3.617 -0.078
N -1.910 -3.994 2.215
S 1.343 -0.806 -2.843
C -1.288 -3.743 3.382
H 0.314 -2.133 -0.403
H 1.209 2.107 -3.680
H 4.112 3.258 0.994
H 0.804 2.210 3.127
H -0.518 0.369 -1.926
H -1.494 0.133 0.564
C 0.945 3.571 -1.008
H 0.603 4.416 -0.434
H 0.321 3.403 1.908
N -2.383 -2.984 0.095
C -1.851 -2.986 1.363
H 2.689 -0.099 -0.950
C -1.299 -0.924 0.379
H -0.224 1.721 1.779
H -0.901 -2.610 -2.442
H -3.318 -2.061 -2.249
C 3.196 3.298 1.582
H -0.093 -0.735 3.150
H -3.424 -1.157 0.123
C -0.615 -1.635 2.850
C 1.607 2.401 -0.549
N -0.655 -2.640 3.754
H -1.330 -1.338 -3.584
C 0.001 -1.086 -0.424
H 3.332 0.392 -2.513
H -2.931 -0.370 -2.015
H 3.462 3.203 2.635
N 1.288 2.389 -2.719
C 1.809 1.664 -1.707
C -1.216 -1.761 1.626
C -2.572 -1.385 -1.827
H -1.318 -4.545 4.107
C -2.514 -1.579 -0.321

Harmonic vibrations (cm^-1): 22, 29, 36, 43, 59, 75, 102, 115, 143, 153, 168, 184, 201, 208, 224, 249, 254, 272, 284, 303, 319, 358, 368, 383, 430, 447, 459, 478, 487, 518, 563, 570, 606, 652, 657, 672, 690, 691, 724, 729, 737, 761, 799, 806, 811, 826, 827, 878, 890, 894, 896, 917, 922, 929, 941, 950, 955, 968, 978, 1004, 1023, 1071, 1103, 1108, 1109, 1121, 1125, 1142, 1168, 1176, 1196, 1199, 1214, 1230, 1256, 1264, 1273, 1290, 1302, 1314, 1315, 1327, 1330, 1342, 1344, 1347, 1357, 1378, 1384, 1391, 1399, 1424, 1440, 1451, 1463, 1468, 1476, 1478, 1479, 1484, 1487, 1501, 1505, 1508, 1588, 1631, 1656, 2979, 3017, 3028, 3030, 3032, 3036, 3042, 3061, 3071, 3075, 3090, 3094, 3115, 3118, 3118, 3124, 3131, 3166, 3189, 3241, 3601, 3660
Zero-point energy: 976.6 kJ/mol
Entropy at 298.15 K (vibrations below 60 cm^-1 counted as 60): 639.7 J/(mol K)
Rotational constants (GHz): 0.324, 0.162, 0.124